**Electron affinities of radicals, computed (gas phase, 298.15 K, ±0.5 kcal/mol)**

radical: anion | electron affinity (kcal/mol)
CC(O)(C#N)C([O])=O: CC(O)(C#N)C(=O)[O-] | 107.8